Isomers, calculated (gas phase, 298.15 K, from a machine-learned potential, ±0.9 kJ/mol):

**C20H33NSSi**

isomer: ΔH relative to the lowest isomer listed (kJ/mol)
- C[Si](C)(C)c1cccc(CCC[C@@H]2CC[C@H]3NCSC[C@H]3C2)c1: 33.3
- C[Si](C)(C)c1cccc(CCC[C@@H]2CC[C@@H]3NCSC[C@@H]3C2)c1: 29.2
- C[Si](C)(C)c1cccc(CCC[C@@H]2CC[C@@H]3NCSC[C@H]3C2)c1: 19.3
- C[Si](C)(C)c1cccc(CCC[C@@H]2CC[C@H]3NCSC[C@@H]3C2)c1: 0.0

**C8H11NO2**

- C=CO[C@@H](/C=C/C#N)COC: 1.0
- C=CO[C@@H](/C=C\C#N)COC: 0.0

**C6H11NO2S**

- C=CC/N=C\CS(C)(=O)=O: 18.4
- C=CC/N=C/CS(C)(=O)=O: 0.0